Bond dissociation enthalpies (calculated, gas phase, 298.15 K, some bonds left out, ±0.5 kcal/mol)

OOC=CCC1CC1

bond	radicals formed	bond dissociation enthalpy (kcal/mol)
C-H	OOC=[C]CC1CC1 + [H] (hydrogen atom)	111.2
C-H	OOC=CCC1[CH]C1 + [H] (hydrogen atom)	108.8
C-H	OOC=CC[C]1CC1 + [H] (hydrogen atom)	106.7
C-C	[CH]=COO + [CH2]C1CC1	99.8
O-H	[O]OC=CCC1CC1 + [H] (hydrogen atom)	85.7
C-H	OOC=C[CH]C1CC1 + [H] (hydrogen atom)	83.3
C-C	[CH2]C=COO + [CH]1CC1	82.9
C-O	[O]O + [CH]=CCC1CC1	82.0
O-O	[OH] (hydroxyl radical) + [O]C=CCC1CC1	17.9

COC(=O)CCc1cccc(CO)c1

bond	radicals formed	bond dissociation enthalpy (kcal/mol)
C-H	COC(=O)CCc1[c]c(CO)ccc1 + [H] (hydrogen atom)	112.9
C-H	COC(=O)CCc1cc[c]c(CO)c1 + [H] (hydrogen atom)	112.9
C-H	COC(=O)CCc1[c]ccc(CO)c1 + [H] (hydrogen atom)	112.5
C-H	COC(=O)CCc1c[c]cc(CO)c1 + [H] (hydrogen atom)	112.4
O-H	COC(=O)CCc1cccc(C[O])c1 + [H] (hydrogen atom)	105.0
C-C	[CH2]CC(=O)OC + OCc1c[c]ccc1	103.2
C-O	C[O] (methoxy radical) + O=[C]CCc1cccc(CO)c1	100.8
C-H	[CH2]OC(=O)CCc1cccc(CO)c1 + [H] (hydrogen atom)	99.5
C-C	COC(=O)CCc1c[c]ccc1 + [CH2]O	99.0
C-C	CO[C]=O + [CH2]Cc1cccc(CO)c1	94.6
C-H	COC(=O)[CH]Cc1cccc(CO)c1 + [H] (hydrogen atom)	94.2
C-H	COC(=O)C[CH]c1cccc(CO)c1 + [H] (hydrogen atom)	89.6
C-O	[CH3] (methyl radical) + [O]C(=O)CCc1cccc(CO)c1	87.8
C-H	COC(=O)CCc1cccc([CH]O)c1 + [H] (hydrogen atom)	83.2
C-O	[CH2]c1cccc(CCC(=O)OC)c1 + [OH] (hydroxyl radical)	81.3
C-C	[CH2]C(=O)OC + [CH2]c1cccc(CO)c1	74.5

O=C(O)CNC(=O)c1cccc(Cl)c1

bond	radicals formed	bond dissociation enthalpy (kcal/mol)
C-H	O=C(O)CNC(=O)c1cc[c]c(Cl)c1 + [H] (hydrogen atom)	114.7
C-H	O=C(O)CNC(=O)c1c[c]cc(Cl)c1 + [H] (hydrogen atom)	113.1
C-H	O=C(O)CNC(=O)c1[c]c(Cl)ccc1 + [H] (hydrogen atom)	113.0
C-H	O=C(O)CNC(=O)c1[c]ccc(Cl)c1 + [H] (hydrogen atom)	111.9
O-H	[O]C(=O)CNC(=O)c1cccc(Cl)c1 + [H] (hydrogen atom)	111.9
C-O	O=[C]CNC(=O)c1cccc(Cl)c1 + [OH] (hydroxyl radical)	110.7
N-H	O=C(O)C[N]C(=O)c1cccc(Cl)c1 + [H] (hydrogen atom)	109.2
C-C	O=[C]NCC(=O)O + Clc1c[c]ccc1	101.9
C-N	[NH]CC(=O)O + O=[C]c1cccc(Cl)c1	97.2
C-Cl	O=C(O)CNC(=O)c1c[c]ccc1 + [Cl] (chlorine atom)	96.6
C-N	[CH2]C(=O)O + [NH]C(=O)c1cccc(Cl)c1	91.0
C-C	O=[C]O + [CH2]NC(=O)c1cccc(Cl)c1	86.1
C-H	O=C(O)[CH]NC(=O)c1cccc(Cl)c1 + [H] (hydrogen atom)	83.9

COCC(OC)(OC)P(C)C

bond	radicals formed	bond dissociation enthalpy (kcal/mol)
C-H	[CH2]P(C)C(COC)(OC)OC + [H] (hydrogen atom)	98.9
C-H	[CH2]OC(COC)(OC)P(C)C + [H] (hydrogen atom)	97.5
C-H	[CH2]OCC(OC)(OC)P(C)C + [H] (hydrogen atom)	96.4
C-H	CO[CH]C(OC)(OC)P(C)C + [H] (hydrogen atom)	93.4
C-O	C[O] (methoxy radical) + [CH2]C(OC)(OC)P(C)C	83.0
C-O	[CH3] (methyl radical) + COC(C[O])(OC)P(C)C	82.8
C-O	COC[C](OC)P(C)C + C[O] (methoxy radical)	81.2
C-C	[CH2]OC + CO[C](OC)P(C)C	77.8
C-P	COCC(OC)(OC)[P]C + [CH3] (methyl radical)	74.0
C-P	COC[C](OC)OC + C[P]C	64.3

C=C(C#CC)COC=CC(C)C

bond	radicals formed	bond dissociation enthalpy (kcal/mol)
C-C	C=[C]COC=CC(C)C + [C]#CC	136.9
C-C	[C]#CC(=C)COC=CC(C)C + [CH3] (methyl radical)	123.4
C-H	[CH]=C(C#CC)COC=CC(C)C + [H] (hydrogen atom)	114.0
C-H	C=C(C#CC)COC=[C]C(C)C + [H] (hydrogen atom)	110.0
C-H	C=C(C#CC)CO[C]=CC(C)C + [H] (hydrogen atom)	108.5
C-H	[CH2]C(C)C=COCC(=C)C#CC + [H] (hydrogen atom)	102.3
C-C	[CH]=COCC(=C)C#CC + C[CH]C (isopropyl radical)	99.9
C-O	C=C(C#CC)C[O] + [CH]=CC(C)C	99.5
C-C	C=[C]C#CC + [CH2]OC=CC(C)C	89.1
C-H	[CH2]C#CC(=C)COC=CC(C)C + [H] (hydrogen atom)	88.3
C-H	C=C(C#CC)[CH]OC=CC(C)C + [H] (hydrogen atom)	84.7
C-H	C=C(C#CC)COC=C[C](C)C + [H] (hydrogen atom)	84.1
C-C	C=C(C#CC)COC=C[CH]C + [CH3] (methyl radical)	74.3
C-O	[CH2]C(=C)C#CC + CC(C)C=C[O]	49.2

C=CC(C=O)c1ccncc1

bond	radicals formed	bond dissociation enthalpy (kcal/mol)
C-H	C=CC(C=O)c1[c]cncc1 + [H] (hydrogen atom)	113.4
C-H	[CH]=CC(C=O)c1ccncc1 + [H] (hydrogen atom)	111.6
C-H	C=[C]C(C=O)c1ccncc1 + [H] (hydrogen atom)	108.2
C-H	C=CC(C=O)c1c[c]ncc1 + [H] (hydrogen atom)	107.4
C-H	C=CC([C]=O)c1ccncc1 + [H] (hydrogen atom)	89.3
C-C	[CH]=C (vinyl radical) + O=C[CH]c1ccncc1	83.2
C-C	C=C[CH]C=O + [c]1ccncc1	80.6
C-H	C=C[C](C=O)c1ccncc1 + [H] (hydrogen atom)	77.8
C-C	C=C[CH]c1ccncc1 + [CH]=O (formyl radical)	59.7